**Conformers (computed, gas phase, atoms numbered as in the SMILES, hydrogens last, machine-learned potential, ±0.1 kcal/mol)**

O=S(=O)([C@@H]1CC[C@H]2NCOC[C@@H]12)[C@H]1NCCCO1:

conformer: shape | energy above the lowest (kcal/mol)
1: O1-S2-C4-C5 -178°; O1-S2-C13-N14 -42°; C6 on C7 equatorial; C4 on C12 axial; S2 on C13 equatorial | 0.00
2: O1-S2-C4-C5 -42°; O1-S2-C13-N14 -46°; C6 on C7 equatorial; C4 on C12 axial; S2 on C13 equatorial | 1.89
3: O1-S2-C4-C5 -59°; O1-S2-C13-N14 164°; C6 on C7 axial; C4 on C12 equatorial; S2 on C13 equatorial | 2.55
4: O1-S2-C4-C5 44°; O1-S2-C13-N14 177°; C6 on C7 axial; C4 on C12 equatorial; S2 on C13 equatorial | 2.87
5: O1-S2-C4-C5 -59°; O1-S2-C13-N14 -167°; C6 on C7 equatorial; C4 on C12 axial; S2 on C13 equatorial | 3.46

O=S(=O)([C@@H]1CC[C@H]2NCOC[C@H]12)[C@H]1NCCCO1:

1: O1-S2-C4-C5 56°; O1-S2-C13-N14 84°; C6 on C7 equatorial; C4 on C12 equatorial; S2 on C13 equatorial | 0.00
2: O1-S2-C4-C5 45°; O1-S2-C13-N14 176°; C6 on C7 equatorial; C4 on C12 equatorial; S2 on C13 equatorial | 1.12
3: O1-S2-C4-C5 -54°; O1-S2-C13-N14 -47°; C6 on C7 equatorial; C4 on C12 equatorial; S2 on C13 equatorial | 1.90
4: O1-S2-C4-C5 -38°; O1-S2-C13-N14 170°; C6 on C7 equatorial; C4 on C12 equatorial; S2 on C13 equatorial | 3.02
5: O1-S2-C4-C5 179°; O1-S2-C13-N14 73°; C6 on C7 equatorial; C4 on C12 equatorial; S2 on C13 equatorial | 3.25

O=S(=O)([C@@H]1NCCCO1)[C@@H]1CC[C@@H]2NCOC[C@@H]21:

1: O1-S2-C4-N5 46°; O1-S2-C10-C11 178° | 0.00
2: O1-S2-C4-N5 -54°; O1-S2-C10-C11 -70° | 1.82
3: O1-S2-C4-N5 49°; O1-S2-C10-C11 -71° | 1.92
4: O1-S2-C4-N5 -72°; O1-S2-C10-C11 -82° | 2.56
5: O1-S2-C4-N5 28°; O1-S2-C10-C11 -68°; hydrogen bond N5-H···O1 2.15 Å | 2.76

O=[N+]([O-])c1ccc(COCBr)cc1:

1: O1-N2-C4-C5 -178°; C6-C7-C8-O9 126°; C7-C8-O9-C10 -61°; C8-O9-C10-Br11 -68° | 0.00
2: O1-N2-C4-C5 -180°; C6-C7-C8-O9 56°; C7-C8-O9-C10 -173°; C8-O9-C10-Br11 74° | 0.68
3: O1-N2-C4-C5 0°; C6-C7-C8-O9 101°; C7-C8-O9-C10 -178°; C8-O9-C10-Br11 -72° | 0.85
4: O1-N2-C4-C5 -180°; C6-C7-C8-O9 -36°; C7-C8-O9-C10 -98°; C8-O9-C10-Br11 71° | 1.80

C=C[C@@H](OC/C=C/CO)Oc1ccccc1:

1: C1-C2-C3-O4 -130°; C2-C3-O4-C5 68°; C3-O4-C5-C6 93°; O4-C5-C6-C7 -125°; C6-C7-C8-O9 -10° | 0.00
2: C1-C2-C3-O4 -132°; C2-C3-O4-C5 64°; C3-O4-C5-C6 85°; O4-C5-C6-C7 96°; C6-C7-C8-O9 6° | 0.64
3: C1-C2-C3-O4 -127°; C2-C3-O4-C5 -150°; C3-O4-C5-C6 -52°; O4-C5-C6-C7 117°; C6-C7-C8-O9 4° | 1.20
4: C1-C2-C3-O4 -132°; C2-C3-O4-C5 68°; C3-O4-C5-C6 100°; O4-C5-C6-C7 -116°; C6-C7-C8-O9 125° | 1.75
5: C1-C2-C3-O4 17°; C2-C3-O4-C5 74°; C3-O4-C5-C6 -160°; O4-C5-C6-C7 5°; C6-C7-C8-O9 7° | 2.07

C=C[C@@H](OC/C=C\CO)Oc1ccccc1:

1: C1-C2-C3-O4 -127°; C2-C3-O4-C5 -171°; C3-O4-C5-C6 64°; O4-C5-C6-C7 51°; C6-C7-C8-O9 16°; hydrogen bond O9-H···O4 1.89 Å | 0.00
2: C1-C2-C3-O4 114°; C2-C3-O4-C5 -171°; C3-O4-C5-C6 66°; O4-C5-C6-C7 46°; C6-C7-C8-O9 23°; hydrogen bond O9-H···O4 1.89 Å | 0.11
3: C1-C2-C3-O4 129°; C2-C3-O4-C5 -174°; C3-O4-C5-C6 63°; O4-C5-C6-C7 42°; C6-C7-C8-O9 27°; hydrogen bond O9-H···O4 1.89 Å | 0.74
4: C1-C2-C3-O4 18°; C2-C3-O4-C5 73°; C3-O4-C5-C6 -158°; O4-C5-C6-C7 121°; C6-C7-C8-O9 125° | 1.55